Geometry, calculated (isolated molecules, Å, at the energy minimum):

39
C11H18BrFN4O2SSi
H 0.646 -2.276 -3.906
F 1.213 0.367 1.192
H 0.827 -3.421 -0.993
H 1.954 0.547 -1.193
C 1.040 2.544 0.204
H -1.925 -1.534 -0.661
C -1.562 -1.339 -1.673
O -2.969 1.157 1.733
C 0.858 0.593 -1.177
C -0.773 -2.300 3.075
H 0.353 -0.557 -4.159
H -0.623 1.696 -2.346
H 0.810 -2.292 0.368
H 0.653 3.150 1.016
C 1.111 -2.418 -0.673
H -2.105 -0.485 -2.080
N -1.132 -1.279 2.301
H 2.198 -2.346 -0.718
Si 0.300 -1.127 -1.745
Br 1.921 4.272 -1.918
H -0.804 -3.288 2.635
N -0.698 0.134 4.159
H -1.348 0.240 0.016
N -0.889 1.027 0.457
H 1.935 -1.111 -3.610
H 2.125 2.500 0.274
C 0.861 -1.279 -3.518
H -0.062 -0.846 5.860
C 0.536 1.107 0.224
C -0.367 -0.973 4.831
C 0.608 3.035 -1.177
H -1.836 -2.208 -2.274
H -0.304 3.618 -1.127
C 0.427 1.777 -2.061
N -0.377 -2.210 4.344
C -1.059 -0.101 2.911
O -0.990 2.480 2.474
S -1.566 1.312 1.914
H 1.013 1.834 -2.975
SMILES: C[Si](C)(C)[C@H]1C[C@H](Br)C[C@@]1(F)NS(=O)(=O)c1ncncn1

39
C11H18BrFN4O2SSi
C 1.194 -1.797 1.556
O -2.402 2.629 1.135
Br 0.985 3.636 -3.161
H 1.555 -1.218 2.409
C 1.416 0.723 -0.218
H 4.138 -0.628 0.720
N -2.467 -1.137 1.360
C -0.039 1.166 -0.058
H 4.110 -0.861 -1.029
H -0.345 3.325 0.006
C -0.160 2.545 -0.725
C 1.178 2.741 -1.447
S -1.983 1.440 1.782
H 0.042 -2.063 -1.492
H -0.995 2.532 -1.420
H -5.661 -0.517 -0.488
C -3.219 -2.120 0.870
C 1.789 1.354 -1.569
H -2.873 -3.132 1.030
N -4.071 0.375 0.479
H 1.980 1.246 0.565
C 1.131 -2.097 -1.490
H 0.103 -1.828 1.593
H 1.311 0.811 -2.386
C 3.699 -1.221 -0.084
H 1.481 -1.717 -2.450
H 1.442 -3.141 -1.416
O -2.009 1.276 3.194
H 4.029 -2.253 0.046
N -4.360 -1.964 0.200
H 2.860 1.384 -1.755
Si 1.834 -1.122 -0.067
H 1.552 -2.819 1.692
C -4.736 -0.698 0.043
H -0.096 0.306 1.825
N -0.451 1.107 1.318
F -0.840 0.273 -0.810
H 1.835 3.392 -0.876
C -2.956 0.074 1.117
SMILES: C[Si](C)(C)[C@H]1C[C@@H](Br)C[C@]1(F)NS(=O)(=O)c1ncncn1

39
C11H18BrFN4O2SSi
C 2.583 -1.534 -0.306
H -1.553 -0.490 1.860
H -2.311 1.014 1.308
C -0.361 5.275 -0.746
C -1.875 -1.804 -0.525
H 2.880 -0.784 0.428
N 0.347 5.160 -1.865
C 1.135 4.086 -1.911
Br -4.232 -1.587 1.140
C 0.704 -3.819 -0.963
C 0.634 -2.549 1.834
O -0.511 2.313 2.273
H 0.849 -3.639 -2.029
H 1.457 -4.543 -0.645
H -3.294 -0.158 -0.624
C 0.473 3.402 0.097
H -0.351 -2.964 2.055
H -1.012 6.134 -0.656
O 1.952 2.282 1.886
H -0.266 -0.880 -1.694
N 0.516 0.749 0.637
H 2.666 -1.097 -1.303
N 1.246 3.166 -0.956
H -0.274 -4.280 -0.831
H 3.316 -2.341 -0.249
H 1.734 3.949 -2.801
F -1.120 1.190 -0.936
H 1.333 0.628 0.049
H 1.377 -3.263 2.192
C -0.496 -1.094 -0.647
S 0.612 2.185 1.418
Si 0.875 -2.235 0.013
N -0.345 4.421 0.282
H -1.815 -2.671 0.135
C -1.878 0.074 0.985
H -2.256 -2.154 -1.482
H 0.753 -1.629 2.408
C -0.697 0.260 0.047
C -2.795 -0.772 0.119
SMILES: C[Si](C)(C)[C@H]1C[C@@H](Br)C[C@@]1(F)NS(=O)(=O)c1ncncn1